Calculated heats of reaction (gas phase, 298.15 K, ±0.03 eV)

| reaction | type | ΔH (eV) | Gibbs energy of reaction (eV) |
| --- | --- | --- | --- |
| CSN1CCOC(C(C)C)C1 + C (methane) = CC (ethane) + CCC1CN(SC)CCO1 | exchange of groups with methane | 0.158 | 0.109 |
| CSN1CCOC(C(C)C)C1 + C (methane) = CCC (propane) + CSN1CCOC(C)C1 | exchange of groups with methane | 0.157 | 0.077 |
| CSN1CCOC(C(C)C)C1 + ClCl (chlorine) = CSN1CCOC(C(C)C)C1Cl + Cl (hydrogen chloride) | chlorination of a saturated carbon | -1.457 | -1.414 |
| CSN1CCOC(C(C)C)C1 + ClCl (chlorine) = CSN1CCOC(Cl)(C(C)C)C1 + Cl (hydrogen chloride) | chlorination of a saturated carbon | -1.452 | -1.405 |
| CSN1CCOC(C(N)=O)C1 + O (water) = CSN1CCOC(C(=O)O)C1 + N (ammonia) | hydrolysis of the C(=O)-N bond | 0.189 | 0.200 |
| CSN1CCOC(C(N)=O)C1 + C (methane) = CSN1CCOC(C)C1 + NC=O (formamide) | exchange of groups with methane | 0.342 | 0.240 |
| CSN1CCOC(C(N)=O)C1 + ClCl (chlorine) = NC(=O)C1CN(SCCl)CCO1 + Cl (hydrogen chloride) | chlorination of a saturated carbon | -1.166 | -1.135 |
| CSN1CCOC(C(N)=O)C1 + ClCl (chlorine) = CSN1CC(Cl)OC(C(N)=O)C1 + Cl (hydrogen chloride) | chlorination of a saturated carbon | -1.329 | -1.307 |
| CSN1CCOC(C=O)C1 + C (methane) = C=O (formaldehyde) + CSN1CCOC(C)C1 | exchange of groups with methane | 0.303 | 0.267 |
| CSN1CCOC(C=O)C1 + C#N (hydrogen cyanide) = CSN1CCOC(C(O)C#N)C1 | addition of hydrogen cyanide to the carbonyl group | -0.612 | -0.087 |
| CSN1CCOC(C=O)C1 + [H][H] (hydrogen) = CSN1CCOC(CO)C1 | hydrogenation of the C=O bond | -0.893 | -0.496 |
| CSN1CCOC(C=O)C1 + O (water) = CSN1CCOC(C(O)O)C1 | hydration of the carbonyl group | -0.365 | 0.174 |
| CSN1CCOC(C=O)C1 + ClCl (chlorine) = CSN1CC(Cl)OC(C=O)C1 + Cl (hydrogen chloride) | chlorination of a saturated carbon | -1.313 | -1.293 |
| CSN1CCOC(C=O)C1 + CN (methylamine) = CN=CC1CN(SC)CCO1 + O (water) | imine formation with methylamine | -0.266 | -0.201 |
| CSN1CCOC(C=O)C1 + NO (hydroxylamine) = CSN1CCOC(C=NO)C1 + O (water) | oxime formation | -0.577 | -0.507 |
| CSN1CCOC(C=O)C1 + ClCl (chlorine) = CSN1CC(C=O)OCC1Cl + Cl (hydrogen chloride) | chlorination of a saturated carbon | -1.246 | -1.226 |
| CSN1CCOC(CN)C1 + ClCl (chlorine) = NCC1CN(SCCl)CCO1 + Cl (hydrogen chloride) | chlorination of a saturated carbon | -1.228 | -1.192 |
| CSN1CCOC(CN)C1 + ClCl (chlorine) = CSN1CCOC(C(N)Cl)C1 + Cl (hydrogen chloride) | chlorination of a saturated carbon | -1.485 | -1.444 |
| CSN1CCOC(CN)C1 + C (methane) = CN (methylamine) + CSN1CCOC(C)C1 | exchange of groups with methane | 0.132 | 0.055 |
| CSN1CCOC(CO)C1 + C (methane) = CO (methanol) + CSN1CCOC(C)C1 | exchange of groups with methane | 0.258 | 0.167 |
| CSN1CCOC(CO)C1 = CSN1CCOC(C=O)C1 + [H][H] (hydrogen) | loss of hydrogen from the alcohol | 0.893 | 0.496 |
| CSN1CCOC(CO)C1 = C=C1CN(SC)CCO1 + O (water) | loss of water | 0.446 | -0.060 |
| CSN1CCOC(CO)C1 + ClCl (chlorine) = CSN1CC(CO)OCC1Cl + Cl (hydrogen chloride) | chlorination of a saturated carbon | -1.446 | -1.417 |
| CSN1CCOC(CO)C1 + ClCl (chlorine) = CSN1CCOC(CO)C1Cl + Cl (hydrogen chloride) | chlorination of a saturated carbon | -1.371 | -1.352 |
| CSN1CCOC(N(C)C)C1 + ClCl (chlorine) = CSN1CCOC(Cl)(N(C)C)C1 + Cl (hydrogen chloride) | chlorination of a saturated carbon | -1.548 | -1.513 |
| CSN1CCOC(N(C)C)C1 + ClCl (chlorine) = CSN1CCOC(N(C)C)C1Cl + Cl (hydrogen chloride) | chlorination of a saturated carbon | -1.384 | -1.331 |